# Calculated acidities (gas phase, 298.15 K, ±2 kJ/mol)

## CC(=O)NC1COC(Cc2ccccc2)C1

| ion formed | atom | deprotonation enthalpy (kJ/mol) |
| --- | --- | --- |
| CC(=O)[N-]C1COC(Cc2ccccc2)C1 | N | 1480 |
| [CH2-]C(=O)NC1COC(Cc2ccccc2)C1 | C | 1558 |

## CC(=O)NC1COC(Cl)C1

| ion formed | atom | deprotonation enthalpy (kJ/mol) |
| --- | --- | --- |
| CC(=O)[N-]C1COC(Cl)C1 | N | 1464 |
| [CH2-]C(=O)NC1COC(Cl)C1 | C | 1547 |

## CC(=O)NC1COC(N)C1

| ion formed | atom | deprotonation enthalpy (kJ/mol) |
| --- | --- | --- |
| CC(=O)[N-]C1COC(N)C1 | N | 1470 |
| [CH2-]C(=O)NC1COC(N)C1 | C | 1541 |
| CC(=O)NC1COC([NH-])C1 | N | 1541 |

## CC(=O)NC1COC(OC(C)=O)C1

| ion formed | atom | deprotonation enthalpy (kJ/mol) |
| --- | --- | --- |
| CC(=O)[N-]C1COC(OC(C)=O)C1 | N | 1468 |
| [CH2-]C(=O)OC1CC(NC(C)=O)CO1 | C | 1489 |
| [CH2-]C(=O)NC1COC(OC(C)=O)C1 | C | 1543 |

## CC(=O)NC1COC(OP(=O)(O)O)C1

| ion formed | atom | deprotonation enthalpy (kJ/mol) |
| --- | --- | --- |
| CC(=O)NC1COC(OP(=O)([O-])O)C1 | O | 1334 |
| CC(=O)[N-]C1COC(OP(=O)(O)O)C1 | N | 1456 |
| [CH2-]C(=O)NC1COC(OP(=O)(O)O)C1 | C | 1541 |

## CC(=O)NC1COC(S(C)(=O)=O)C1

| ion formed | atom | deprotonation enthalpy (kJ/mol) |
| --- | --- | --- |
| CC(=O)[N-]C1COC(S(C)(=O)=O)C1 | N | 1462 |
| [CH2-]S(=O)(=O)C1CC(NC(C)=O)CO1 | C | 1490 |
| CC(=O)NC1CO[C-](S(C)(=O)=O)C1 | C | 1525 |
| [CH2-]C(=O)NC1COC(S(C)(=O)=O)C1 | C | 1549 |

## CC(=O)NC1COC(S)C1

| ion formed | atom | deprotonation enthalpy (kJ/mol) |
| --- | --- | --- |
| CC(=O)NC1COC([S-])C1 | S | 1408 |
| CC(=O)[N-]C1COC(S)C1 | N | 1462 |
| [CH2-]C(=O)NC1COC(S)C1 | C | 1530 |

## CC(=O)OC1CC(C(C)=O)CO1

| ion formed | atom | deprotonation enthalpy (kJ/mol) |
| --- | --- | --- |
| [CH2-]C(=O)C1COC(OC(C)=O)C1 | C | 1492 |
| CC(=O)OC1C[C-](C(C)=O)CO1 | C | 1498 |
| [CH2-]C(=O)OC1CC(C(C)=O)CO1 | C | 1525 |

## CC(=O)OC1CC(C)CO1

| ion formed | atom | deprotonation enthalpy (kJ/mol) |
| --- | --- | --- |
| [CH2-]C(=O)OC1CC(C)CO1 | C | 1542 |

## CC(=O)OC1CC(C2CC2)CO1

| ion formed | atom | deprotonation enthalpy (kJ/mol) |
| --- | --- | --- |
| [CH2-]C(=O)OC1CC(C2CC2)CO1 | C | 1543 |

## CC(=O)OC1CC(CN)CO1

| ion formed | atom | deprotonation enthalpy (kJ/mol) |
| --- | --- | --- |
| [CH2-]C(=O)OC1CC(CN)CO1 | C | 1531 |
| CC(=O)OC1CC(C[NH-])CO1 | N | 1612 |

## CC(=O)OC1CC(CO)CO1

| ion formed | atom | deprotonation enthalpy (kJ/mol) |
| --- | --- | --- |
| CC(=O)OC1CC(C[O-])CO1 | O | 1524 |
| [CH2-]C(=O)OC1CC(CO)CO1 | C | 1528 |